Bond dissociation enthalpy by substituent (computed, gas phase, 298.15 K, from a machine-learned potential, ±2 kJ/mol):

substituent      molecule                   product                           bond dissociation enthalpy (kJ/mol)
hydroxymethyl    CCC(=O)N(C)CCO             CCC(=O)[N]CCO + [CH3]             365.5
ethyl            CCCN(C)C(=O)CC             CCC[N]C(=O)CC + [CH3]             367.4
methoxymethyl    CCC(=O)N(C)CCOC            CCC(=O)[N]CCOC + [CH3]            368.9
methoxycarbonyl  CCC(=O)N(C)CC(=O)OC        CCC(=O)[N]CC(=O)OC + [CH3]        373.8
mercapto         CCC(=O)N(C)CS              CCC(=O)[N]CS + [CH3]              373.9
carboxy          CCC(=O)N(C)CC(=O)O         CCC(=O)[N]CC(=O)O + [CH3]         374.2
trifluoromethyl  CCC(=O)N(C)CC(F)(F)F       CCC(=O)[N]CC(F)(F)F + [CH3]       374.6
phenyl           CCC(=O)N(C)Cc1ccccc1       CCC(=O)[N]Cc1ccccc1 + [CH3]       374.8
ethynyl          C#CCN(C)C(=O)CC            C#CC[N]C(=O)CC + [CH3]            375.1
4-cyanophenyl    CCC(=O)N(C)Cc1ccc(C#N)cc1  CCC(=O)[N]Cc1ccc(C#N)cc1 + [CH3]  375.7
cyano            CCC(=O)N(C)CC#N            CCC(=O)[N]CC#N + [CH3]            379.1
fluoro           CCC(=O)N(C)CF              CCC(=O)[N]CF + [CH3]              383.3

substituent  molecule              product                   bond dissociation enthalpy (kJ/mol)
phenyl       NC(O)C(=O)OCc1ccccc1  N[CH]O + O=[C]OCc1ccccc1  368.6
methyl       CCOC(=O)C(N)O         CCO[C]=O + N[CH]O         368.8
ethyl        CCCOC(=O)C(N)O        CCCO[C]=O + N[CH]O        369.2
aminomethyl  NCCOC(=O)C(N)O        NCCO[C]=O + N[CH]O        369.5
tert-butyl   CC(C)(C)COC(=O)C(N)O  CC(C)(C)CO[C]=O + N[CH]O  369.7
isopropyl    CC(C)COC(=O)C(N)O     CC(C)CO[C]=O + N[CH]O     369.9
ethynyl      C#CCOC(=O)C(N)O       C#CCO[C]=O + N[CH]O       370.0
mercapto     NC(O)C(=O)OCS         N[CH]O + O=[C]OCS         370.8
bromo        NC(O)C(=O)OCBr        N[CH]O + O=[C]OCBr        371.2
hydroxy      NC(O)C(=O)OCO         N[CH]O + O=[C]OCO         371.3
cyano        N#CCOC(=O)C(N)O       N#CCO[C]=O + N[CH]O       374.7
carbamoyl    NC(=O)COC(=O)C(N)O    NC(=O)CO[C]=O + N[CH]O    379.8

substituent        molecule              product                    bond dissociation enthalpy (kJ/mol)
4-aminophenyl      COP(OC)OCc1ccc(N)cc1  C[O] + CO[P]OCc1ccc(N)cc1  396.3
2-oxopropyl        COP(OC)OCCC(C)=O      C[O] + CO[P]OCCC(C)=O      396.6
dimethylphosphino  COP(OC)OCP(C)C        C[O] + CO[P]OCP(C)C        396.9
dimethylamino      COP(OC)OCN(C)C        C[O] + CO[P]OCN(C)C        398.1
H                  COP(OC)OC             C[O] + CO[P]OC             398.2
methyl             CCOP(OC)OC            CCO[P]OC + C[O]            398.4
isopropyl          COP(OC)OCC(C)C        C[O] + CO[P]OCC(C)C        398.4
ethynyl            C#CCOP(OC)OC          C#CCO[P]OC + C[O]          398.5
mercapto           COP(OC)OCS            C[O] + CO[P]OCS            399.1
isopropenyl        C=C(C)COP(OC)OC       C=C(C)CO[P]OC + C[O]       399.6
difluoromethyl     COP(OC)OCC(F)F        C[O] + CO[P]OCC(F)F        399.8
2-furyl            COP(OC)OCc1ccco1      C[O] + CO[P]OCc1ccco1      401.6